Calculated vibrations (gas phase, harmonic)

N#C[C@](N)(CF)COc1ccccc1, C10H11FN2O

Harmonic vibrations (cm^-1): 32, 41, 73, 104, 126, 166, 179, 228, 246, 260, 311, 351, 399, 419, 444, 480, 513, 560, 609, 622, 667, 701, 735, 764, 830, 846, 898, 905, 936, 978, 998, 1003, 1016, 1046, 1073, 1099, 1107, 1114, 1172, 1185, 1195, 1227, 1274, 1280, 1295, 1332, 1359, 1365, 1412, 1433, 1493, 1511, 1516, 1536, 1640, 1652, 1663, 2283, 3027, 3072, 3094, 3137, 3187, 3194, 3206, 3214, 3220, 3508, 3592
Zero-point energy: 521 kJ/mol
Entropy at 298.15 K (vibrations below 60 cm^-1 counted as 60): 477.7 J/(mol K)
Rotational constants (GHz): 1.471, 0.340, 0.314

CO[C@]1(CNc2ncccn2)CC[C@H](F)SC1, C11H16FN3OS

Harmonic vibrations (cm^-1): 25, 40, 43, 80, 120, 135, 144, 178, 182, 220, 259, 284, 287, 324, 338, 369, 397, 409, 433, 495, 512, 522, 539, 552, 626, 648, 662, 707, 749, 780, 796, 817, 835, 848, 884, 937, 975, 998, 1000, 1008, 1027, 1059, 1080, 1090, 1098, 1106, 1119, 1136, 1165, 1172, 1183, 1199, 1219, 1232, 1245, 1281, 1293, 1305, 1320, 1335, 1355, 1370, 1393, 1399, 1407, 1444, 1463, 1472, 1481, 1489, 1492, 1500, 1506, 1524, 1572, 1615, 1641, 3012, 3038, 3043, 3045, 3048, 3051, 3080, 3100, 3103, 3119, 3132, 3138, 3170, 3172, 3230, 3627
Zero-point energy: 712 kJ/mol
Entropy at 298.15 K (vibrations below 60 cm^-1 counted as 60): 531.7 J/(mol K)
Rotational constants (GHz): 0.852, 0.223, 0.200